## Proton affinities (calculated, isolated molecules, 298.15 K, machine-learned potential, ±0.6 kcal/mol)

### FCc1cnc[nH]1

| ion formed | atom | proton affinity (kcal/mol) |
| --- | --- | --- |
| FCc1c[nH+]c[nH]1 | N | 224.1 |

### CC(=O)C1CC(C(C)(C)CC(=O)O)C1

| ion formed | atom | proton affinity (kcal/mol) |
| --- | --- | --- |
| CC(=[OH+])C1CC(C(C)(C)CC(=O)O)C1 | O | 209.5 |

### Cc1c(C#CCl)cc(C(N)O)c(C)c1O

| ion formed | atom | proton affinity (kcal/mol) |
| --- | --- | --- |
| Cc1c(C#CCl)cc(C([NH3+])O)c(C)c1O | N | 220.4 |

### COc1ccc(C2C=CCCC2)cc1

| ion formed | atom | proton affinity (kcal/mol) |
| --- | --- | --- |
| C[OH+]c1ccc(C2C=CCCC2)cc1 | O | 191.1 |

### CC(=O)CCC(O)C(O)C(N)=O

| ion formed | atom | proton affinity (kcal/mol) |
| --- | --- | --- |
| CC(=O)CCC(O)C(O)C(N)=[OH+] | O | 222.6 |
| CC(=[OH+])CCC(O)C(O)C(N)=O | O | 216.2 |
| CC(=O)CCC(O)C([OH2+])C(N)=O | O | 212.9 |

### NCC1CN(c2ccccc2)CCO1

| ion formed | atom | proton affinity (kcal/mol) |
| --- | --- | --- |
| NCC1C[NH+](c2ccccc2)CCO1 | N | 232.6 |
| [NH3+]CC1CN(c2ccccc2)CCO1 | N | 228.1 |

### COP(=O)(OC)OCC(=O)OCC(C)=O

| ion formed | atom | proton affinity (kcal/mol) |
| --- | --- | --- |
| COP(=[OH+])(OC)OCC(=O)OCC(C)=O | O | 225.8 |

### CP(C)(=O)CC1CO1

| ion formed | atom | proton affinity (kcal/mol) |
| --- | --- | --- |
| CP(C)(=[OH+])CC1CO1 | O | 225.1 |

### FC(F)(F)CN=CCCl

| ion formed | atom | proton affinity (kcal/mol) |
| --- | --- | --- |
| FC(F)(F)C[NH+]=CCCl | N | 209.6 |

### OCc1ncc(Br)nn1

| ion formed | atom | proton affinity (kcal/mol) |
| --- | --- | --- |
| OCc1ncc(Br)n[nH+]1 | N | 213.4 |
| OCc1ncc(Br)[nH+]n1 | N | 203.4 |
| OCc1nnc(Br)c[nH+]1 | N | 203.4 |